# Conformers (calculated, isolated molecules, atoms numbered as in the SMILES, hydrogens last, from a machine-learned potential, ±0.004 eV)

## C#Cc1snnc1C(=O)Oc1cnc(NC(C)=O)n1C(C)=O

| conformer | shape | relative energy (eV) |
| --- | --- | --- |
| 1 | N6-C7-C8-O9 -176°; C7-C8-O10-C11 -179°; C8-O10-C11-C12 4°; N13-C14-N15-C16 -1°; C14-N15-C16-C17 0°; hydrogen bond N15-H···O22 1.89 Å | 0.000 |
| 2 | N6-C7-C8-O9 28°; C7-C8-O10-C11 -176°; C8-O10-C11-C12 17°; N13-C14-N15-C16 -8°; C14-N15-C16-C17 -2°; hydrogen bond N15-H···O22 1.93 Å | 0.112 |
| 3 | N6-C7-C8-O9 -179°; C7-C8-O10-C11 -179°; C8-O10-C11-C12 2°; N13-C14-N15-C16 -13°; C14-N15-C16-C17 179°; hydrogen bond N15-H···O22 1.87 Å | 0.143 |

## C#Cc1snnc1N(C)[C@@H](NC(C)=O)C(F)F

| conformer | shape | relative energy (eV) |
| --- | --- | --- |
| 1 | N6-C7-N8-C9 176°; C7-N8-C10-N11 -66°; N8-C10-N11-C12 -91°; C10-N11-C12-C13 175°; N8-C10-C15-F16 49°; hydrogen bond N11-H···N6 2.29 Å | 0.000 |
| 2 | N6-C7-N8-C9 -172°; C7-N8-C10-N11 121°; N8-C10-N11-C12 -74°; C10-N11-C12-C13 -178°; N8-C10-C15-F16 174° | 0.059 |
| 3 | N6-C7-N8-C9 -9°; C7-N8-C10-N11 127°; N8-C10-N11-C12 -153°; C10-N11-C12-C13 172°; N8-C10-C15-F16 -67° | 0.138 |
| 4 | N6-C7-N8-C9 176°; C7-N8-C10-N11 148°; N8-C10-N11-C12 -74°; C10-N11-C12-C13 -16°; N8-C10-C15-F16 -71° | 0.140 |
| 5 | N6-C7-N8-C9 -157°; C7-N8-C10-N11 158°; N8-C10-N11-C12 -80°; C10-N11-C12-C13 -6°; N8-C10-C15-F16 -71° | 0.155 |

## C#Cn1c(C#N)nc2nc(C(=O)OC)cc(C#N)c21

| conformer | shape | relative energy (eV) |
| --- | --- | --- |
| 1 | N9-C10-C11-O12 180°; C10-C11-O13-C14 -180° | 0.000 |
| 2 | N9-C10-C11-O12 0°; C10-C11-O13-C14 -180° | 0.069 |